## Geometry (calculated, gas phase, Å, at the energy minimum)

### C#Cc1cc(/C=C(/N)n2cnnc2Cl)[nH]n1, C9H7ClN6

23
C#Cc1cc(/C=C(/N)n2cnnc2Cl)[nH]n1
H -2.230 -1.363 -2.955
H 2.271 3.015 4.464
C 1.486 0.025 -2.207
N -1.401 0.998 2.697
C 0.761 1.945 3.155
C 1.448 -1.524 -0.717
H -2.892 0.055 1.712
C 1.567 2.515 3.847
H 1.155 0.738 -2.941
H -0.735 -2.058 -3.245
H 1.005 0.916 0.434
C -0.154 1.269 2.300
C -1.565 -0.416 -0.623
C -0.790 -0.841 -1.633
N 2.691 -1.175 -0.860
H -2.634 -0.550 -0.728
N 0.623 -0.808 -1.543
C -1.101 0.230 0.588
Cl 0.869 -2.729 0.319
N -1.944 0.376 1.645
N -1.231 -1.259 -2.881
C 0.089 0.812 0.987
N 2.712 -0.171 -1.817

Rotational constants (GHz): 0.706, 0.362, 0.311

### C#Cc1cc(/C=C(\N)n2cnnc2Cl)[nH]n1, C9H7ClN6

23
C#Cc1cc(/C=C(\N)n2cnnc2Cl)[nH]n1
N -0.680 -0.030 2.403
C -3.235 -2.348 1.979
H -1.929 -1.154 -0.354
C -0.627 -0.033 1.045
N -1.602 -0.854 2.917
N 0.538 -0.630 -1.639
H 0.904 1.641 -3.409
C 0.851 0.469 -0.858
C 2.980 1.823 -1.001
H 0.614 1.740 0.770
C 1.730 1.837 -2.748
H -0.090 0.488 3.028
H -4.932 -3.845 2.120
H 0.023 -1.345 -1.147
N 1.798 1.320 -1.479
C -2.174 -1.408 1.846
N 3.575 2.571 -1.881
H 1.328 -1.005 -2.141
Cl 3.588 1.457 0.537
C -4.137 -3.146 2.046
C 0.313 0.802 0.326
N 2.765 2.582 -3.006
C -1.603 -0.930 0.645

Rotational constants (GHz): 1.282, 0.213, 0.190